Bond strengths of CC(=O)NCC=NCCl, computed (isolated molecules, 298.15 K, ±2 kJ/mol)

bond  radicals formed           bond dissociation enthalpy (kJ/mol)
N-H   CC(=O)[N]CC=NCCl + [H]    465
C-H   CC(=O)NC[C]=NCCl + [H]    418
C-H   [CH2]C(=O)NCC=NCCl + [H]  412
C-N   C[C]=O + [NH]CC=NCCl      410
C-C   [CH3] + O=[C]NCC=NCCl     373
C-C   [CH2]NC(C)=O + [CH]=NCCl  363
C-H   CC(=O)NCC=N[CH]Cl + [H]   359
C-N   CC([NH])=O + [CH2]C=NCCl  348
C-H   CC(=O)N[CH]C=NCCl + [H]   328
C-N   CC(=O)NCC=[N] + [CH2]Cl   314
C-Cl  [CH2]N=CCNC(C)=O + [Cl]   301